Calculated vibrations of C[Si](C)(C)[C@H]1C=C[C@H](CC#N)C=C1, C11H17NSi (gas phase, harmonic)

Vibrational wavenumbers, cm⁻¹: 26, 37, 76, 94, 123, 138, 144, 155, 157, 178, 190, 212, 236, 246, 322, 362, 370, 422, 449, 527, 581, 591, 630, 675, 679, 701, 704, 738, 744, 767, 807, 826, 864, 865, 877, 916, 933, 968, 982, 992, 997, 1027, 1075, 1110, 1122, 1191, 1216, 1226, 1284, 1286, 1288, 1294, 1336, 1348, 1369, 1407, 1444, 1456, 1461, 1462, 1468, 1472, 1477, 1479, 1668, 1719, 2295, 2986, 3013, 3027, 3027, 3029, 3059, 3108, 3110, 3110, 3112, 3113, 3114, 3116, 3148, 3156, 3171, 3176
Zero-point energy: 657 kJ/mol
Entropy at 298.15 K (vibrations below 60 cm^-1 counted as 60): 524.7 J/(mol K)
Rotational constants (GHz): 1.544, 0.356, 0.333